Conformers, computed (gas phase, atoms numbered as in the SMILES, hydrogens last, from a machine-learned potential, ±0.4 kJ/mol)

CCC(=O)O[C@@H](C)Cc1ccc(F)cc1

conformer  shape                                                                                        energy above the lowest (kJ/mol)
1          C1-C2-C3-O4 -1°; C2-C3-O5-C6 179°; C3-O5-C6-C7 157°; O5-C6-C8-C9 171°; C6-C8-C9-C10 -75°     0.00
2          C1-C2-C3-O4 -1°; C2-C3-O5-C6 178°; C3-O5-C6-C7 85°; O5-C6-C8-C9 62°; C6-C8-C9-C10 85°        1.33
3          C1-C2-C3-O4 2°; C2-C3-O5-C6 -180°; C3-O5-C6-C7 83°; O5-C6-C8-C9 174°; C6-C8-C9-C10 -73°      3.04
4          C1-C2-C3-O4 -102°; C2-C3-O5-C6 -178°; C3-O5-C6-C7 157°; O5-C6-C8-C9 171°; C6-C8-C9-C10 -75°  3.34
5          C1-C2-C3-O4 5°; C2-C3-O5-C6 -179°; C3-O5-C6-C7 81°; O5-C6-C8-C9 -67°; C6-C8-C9-C10 79°       4.14

CC[C@@H](C)OC(=O)CB(O)O

conformer  shape                                                                                                                     energy above the lowest (kJ/mol)
1          C1-C2-C3-C4 -58°; C2-C3-O5-C6 82°; C3-O5-C6-O7 1°; O5-C6-C8-B9 146°; C6-C8-B9-O10 -159°; hydrogen bond O11-H···O7 1.91 Å  0.00
2          C1-C2-C3-C4 -180°; C2-C3-O5-C6 106°; C3-O5-C6-O7 1°; O5-C6-C8-B9 -58°; C6-C8-B9-O10 -147°                                 6.61
3          C1-C2-C3-C4 172°; C2-C3-O5-C6 154°; C3-O5-C6-O7 -3°; O5-C6-C8-B9 57°; C6-C8-B9-O10 -39°                                   15.25
4          C1-C2-C3-C4 65°; C2-C3-O5-C6 153°; C3-O5-C6-O7 3°; O5-C6-C8-B9 84°; C6-C8-B9-O10 176°                                     20.00

CC[C@@H](C)OC(=O)CC(C)C

conformer  shape                                                                                     energy above the lowest (kJ/mol)
1          C1-C2-C3-C4 178°; C2-C3-O5-C6 156°; C3-O5-C6-O7 -2°; O5-C6-C8-C9 159°; C6-C8-C9-C10 170°  0.00
2          C1-C2-C3-C4 178°; C2-C3-O5-C6 154°; C3-O5-C6-O7 1°; O5-C6-C8-C9 61°; C6-C8-C9-C10 179°    0.03
3          C1-C2-C3-C4 178°; C2-C3-O5-C6 154°; C3-O5-C6-O7 1°; O5-C6-C8-C9 -161°; C6-C8-C9-C10 67°   0.08
4          C1-C2-C3-C4 178°; C2-C3-O5-C6 158°; C3-O5-C6-O7 -1°; O5-C6-C8-C9 -114°; C6-C8-C9-C10 61°  0.68
5          C1-C2-C3-C4 177°; C2-C3-O5-C6 155°; C3-O5-C6-O7 -2°; O5-C6-C8-C9 -68°; C6-C8-C9-C10 178°  0.99

CC[C@@H](C)OC(=O)C[C@@H]1CO1

conformer  shape                                                                                     energy above the lowest (kJ/mol)
1          C1-C2-C3-C4 177°; C2-C3-O5-C6 155°; C3-O5-C6-O7 0°; O5-C6-C8-C9 -180°; C6-C8-C9-C10 -94°  0.00
2          C1-C2-C3-C4 178°; C2-C3-O5-C6 154°; C3-O5-C6-O7 0°; O5-C6-C8-C9 -160°; C6-C8-C9-C10 151°  0.33
3          C1-C2-C3-C4 177°; C2-C3-O5-C6 153°; C3-O5-C6-O7 1°; O5-C6-C8-C9 81°; C6-C8-C9-C10 -90°    1.30
4          C1-C2-C3-C4 66°; C2-C3-O5-C6 83°; C3-O5-C6-O7 2°; O5-C6-C8-C9 -177°; C6-C8-C9-C10 -93°    2.31
5          C1-C2-C3-C4 64°; C2-C3-O5-C6 156°; C3-O5-C6-O7 0°; O5-C6-C8-C9 180°; C6-C8-C9-C10 -94°    2.50

CC[C@@H](C)OC(=O)C[C@H]1CO1

conformer  shape                                                                                      energy above the lowest (kJ/mol)
1          C1-C2-C3-C4 177°; C2-C3-O5-C6 156°; C3-O5-C6-O7 -1°; O5-C6-C8-C9 -174°; C6-C8-C9-C10 94°   0.00
2          C1-C2-C3-C4 178°; C2-C3-O5-C6 156°; C3-O5-C6-O7 -3°; O5-C6-C8-C9 -107°; C6-C8-C9-C10 -36°  0.75
3          C1-C2-C3-C4 178°; C2-C3-O5-C6 153°; C3-O5-C6-O7 0°; O5-C6-C8-C9 52°; C6-C8-C9-C10 90°      1.27
4          C1-C2-C3-C4 64°; C2-C3-O5-C6 155°; C3-O5-C6-O7 -1°; O5-C6-C8-C9 177°; C6-C8-C9-C10 93°     2.56

CC[C@@H](C)OC(=O)CCC(=O)O

conformer  shape                                                                                     energy above the lowest (kJ/mol)
1          C1-C2-C3-C4 177°; C2-C3-O5-C6 153°; C3-O5-C6-O7 0°; O5-C6-C8-C9 163°; C6-C8-C9-C10 -67°   0.00
2          C1-C2-C3-C4 65°; C2-C3-O5-C6 158°; C3-O5-C6-O7 -2°; O5-C6-C8-C9 -157°; C6-C8-C9-C10 65°   2.36
3          C1-C2-C3-C4 -58°; C2-C3-O5-C6 156°; C3-O5-C6-O7 -2°; O5-C6-C8-C9 -165°; C6-C8-C9-C10 66°  3.38
4          C1-C2-C3-C4 178°; C2-C3-O5-C6 154°; C3-O5-C6-O7 0°; O5-C6-C8-C9 179°; C6-C8-C9-C10 180°   3.87
5          C1-C2-C3-C4 66°; C2-C3-O5-C6 83°; C3-O5-C6-O7 1°; O5-C6-C8-C9 -180°; C6-C8-C9-C10 -180°   6.20